**Conformers of COC(N)(Cc1ccco1)OC (computed, isolated molecules, atoms numbered as in the SMILES, hydrogens last, from a machine-learned potential, ±0.4 kJ/mol)**

conformer: shape, relative energy (kJ/mol)
1: C1-O2-C3-N4 -175°; O2-C3-N4-H16 -35°; O2-C3-C5-C6 62°; C3-C5-C6-C7 -87°; O2-C3-O11-C12 -60°, 0.0
2: C1-O2-C3-N4 -54°; O2-C3-N4-H16 -83°; O2-C3-C5-C6 70°; C3-C5-C6-C7 -89°; O2-C3-O11-C12 56°, 0.5
3: C1-O2-C3-N4 179°; O2-C3-N4-H16 168°; O2-C3-C5-C6 173°; C3-C5-C6-C7 -86°; O2-C3-O11-C12 -61°, 2.2
4: C1-O2-C3-N4 -176°; O2-C3-N4-H16 46°; O2-C3-C5-C6 49°; C3-C5-C6-C7 -115°; O2-C3-O11-C12 179°, 2.8
5: C1-O2-C3-N4 -60°; O2-C3-N4-H16 82°; O2-C3-C5-C6 -169°; C3-C5-C6-C7 -57°; O2-C3-O11-C12 61°, 2.9